# Geometry, computed (isolated molecules, Å, at the energy minimum)

## CONC(=O)NCF, C3H7FN2O2

15
C3H7FN2O2
H 1.45 0.23 1.92
H -0.14 -2.30 0.37
H 1.96 -1.47 2.13
O -2.10 -1.01 -0.35
C 1.96 -0.61 1.45
C -0.96 -0.60 -0.26
F -1.77 2.47 -0.42
C -1.41 1.51 -1.36
O 1.33 -0.96 0.22
N -0.01 -1.30 0.48
H -2.31 0.99 -1.67
H 2.98 -0.34 1.19
H -0.93 2.04 -2.18
H 0.46 0.79 -0.69
N -0.51 0.57 -0.80

Rotational constants (GHz): 3.342, 1.198, 0.973

## CONC(=O)N[S@](C)=O, C3H8N2O3S

17
C3H8N2O3S
H 0.72 0.40 -3.56
O 2.01 -1.84 1.53
S 0.63 -1.41 1.78
H 0.75 -0.85 -0.46
H 0.65 1.43 -2.10
H 1.48 0.68 2.45
H -0.26 0.49 2.86
H -0.68 1.46 -3.28
C -1.09 -0.18 0.16
O -1.91 -0.13 1.05
N 0.22 -0.54 0.35
O -0.54 -0.27 -2.14
C 0.72 0.02 2.85
H 0.99 -0.34 3.83
N -1.40 0.23 -1.14
C 0.07 0.84 -2.81
H -2.36 0.02 -1.37

Rotational constants (GHz): 2.479, 0.811, 0.681

## COc1ccc(NC(=O)NC(=O)O)cc1, C9H10N2O4

25
C9H10N2O4
C 2.14 -0.99 -0.32
H 2.89 -1.57 -0.83
C 0.87 -0.83 -0.85
C 2.46 -0.39 0.90
C 4.08 -0.00 2.58
N -1.36 0.02 -0.81
O -2.86 -0.68 -2.96
H -4.98 -0.31 -3.71
H -4.36 1.14 -0.85
C -3.70 -0.02 -2.39
N -3.57 0.62 -1.20
O -2.52 1.35 0.66
H 0.63 -1.30 -1.79
H 3.45 -0.38 3.39
C -2.43 0.70 -0.36
C -0.10 -0.08 -0.18
C 1.50 0.36 1.57
H 5.11 -0.28 2.76
H -1.48 -0.46 -1.69
C 0.22 0.52 1.03
H 1.73 0.84 2.51
O 3.73 -0.60 1.34
H -0.51 1.10 1.55
O -4.94 0.16 -2.88
H 4.00 1.08 2.53

Rotational constants (GHz): 2.027, 0.237, 0.212